Relaxed molecules, computed positions (Å). Atoms in the order of the SMILES, hydrogens last

atom  x (Å)   y (Å)   z (Å)
Si1   0.165   3.157   0.244
C2    -1.696  2.946   0.173
C3    -2.356  1.781   0.050
C4    -1.667  0.496   -0.026
N5    -0.398  0.446   0.124
C6    0.266   -0.787  -0.006
C7    1.301   -1.066  0.886
C8    1.986   -2.271  0.800
C9    1.667   -3.191  -0.195
C10   0.659   -2.898  -1.106
C11   -0.042  -1.701  -1.016
H12   0.760   2.630   1.485
H13   0.370   4.627   0.260
H14   0.845   2.635   -0.952
H15   -2.303  3.844   0.228
H16   -3.439  1.754   0.002
H17   -2.260  -0.406  -0.199
H18   1.544   -0.336  1.646
H19   2.776   -2.488  1.506
H20   2.211   -4.121  -0.268
H21   0.422   -3.597  -1.895
H22   -0.808  -1.459  -1.741

Bonds of each atom but hydrogen, with their lengths:
Si1: C2 1.874, H12 1.474, H13 1.484, H14 1.471
C2: Si1 1.874, C3 1.345, H15 1.085
C3: C2 1.345, C4 1.460, H16 1.084
C4: C3 1.460, N5 1.279, H17 1.093
N5: C4 1.279, C6 1.406
C6: N5 1.406, C7 1.395, C11 1.397
C7: C6 1.395, C8 1.389, H18 1.081
C8: C7 1.389, C9 1.392, H19 1.081
C9: C8 1.392, C10 1.390, H20 1.080
C10: C9 1.390, C11 1.390, H21 1.080
C11: C6 1.397, C10 1.390, H22 1.082

Double bonds: C2=C3, C4=N5
Aromatic bonds: C6:C7, C6:C11, C7:C8, C8:C9, C9:C10, C10:C11

SMILES: [SiH3]/C=C\C=N\c1ccccc1


atom  x (Å)   y (Å)   z (Å)
C1    -2.209  -1.277  0.225
S2    -1.497  -0.596  1.740
C3    -0.154  0.378   1.155
C4    -0.484  1.653   1.039
O5    -0.789  2.770   0.947
C6    1.241   -0.124  0.962
S7    1.681   -0.707  -0.714
C8    1.363   0.833   -1.575
O9    0.634   -1.656  -1.163
H10   -2.959  -1.996  0.552
H11   -1.437  -1.767  -0.360
H12   -2.691  -0.492  -0.353
H13   1.392   -0.997  1.598
H14   1.998   0.621   1.215
H15   2.011   1.618   -1.186
H16   1.588   0.651   -2.623
H17   0.311   1.089   -1.458

Bonds of each atom but hydrogen, with their lengths:
C1: S2 1.807, H10 1.089, H11 1.085, H12 1.087
S2: C1 1.807, C3 1.759
C3: S2 1.759, C4 1.322, C6 1.495
C4: C3 1.322, O5 1.162
O5: C4 1.162
C6: C3 1.495, S7 1.828, H13 1.091, H14 1.092
S7: C6 1.828, C8 1.793, O9 1.483
C8: S7 1.793, H15 1.090, H16 1.087, H17 1.089
O9: S7 1.483

Double bonds: C3=C4, C4=O5, S7=O9

SMILES: CSC(=C=O)C[S@](C)=O